Conformers (calculated, gas phase, atoms numbered as in the SMILES, hydrogens last, from a machine-learned potential, ±0.1 kcal/mol)

CCCOC(=O)COC:

| conformer | shape | relative energy (kcal/mol) |
| --- | --- | --- |
| 1 | C1-C2-C3-O4 64°; C2-C3-O4-C5 -179°; C3-O4-C5-O6 0°; O4-C5-C7-O8 -178°; C5-C7-O8-C9 -74° | 0.00 |
| 2 | C1-C2-C3-O4 -64°; C2-C3-O4-C5 178°; C3-O4-C5-O6 0°; O4-C5-C7-O8 -177°; C5-C7-O8-C9 -74° | 0.00 |
| 3 | C1-C2-C3-O4 -180°; C2-C3-O4-C5 179°; C3-O4-C5-O6 0°; O4-C5-C7-O8 -178°; C5-C7-O8-C9 -74° | 0.12 |
| 4 | C1-C2-C3-O4 -59°; C2-C3-O4-C5 -83°; C3-O4-C5-O6 -1°; O4-C5-C7-O8 -179°; C5-C7-O8-C9 -74° | 0.12 |
| 5 | C1-C2-C3-O4 -60°; C2-C3-O4-C5 -84°; C3-O4-C5-O6 -1°; O4-C5-C7-O8 178°; C5-C7-O8-C9 74° | 0.14 |

CC(=O)CCSSC[S@](C)=O:

| conformer | shape | relative energy (kcal/mol) |
| --- | --- | --- |
| 1 | C1-C2-C4-C5 -152°; C2-C4-C5-S6 175°; C4-C5-S6-S7 -54°; C5-S6-S7-C8 -78°; S6-S7-C8-S9 103° | 0.00 |
| 2 | C1-C2-C4-C5 170°; C2-C4-C5-S6 -177°; C4-C5-S6-S7 74°; C5-S6-S7-C8 -96°; S6-S7-C8-S9 123° | 0.99 |
| 3 | C1-C2-C4-C5 163°; C2-C4-C5-S6 -174°; C4-C5-S6-S7 115°; C5-S6-S7-C8 -90°; S6-S7-C8-S9 95° | 1.16 |
| 4 | C1-C2-C4-C5 -165°; C2-C4-C5-S6 179°; C4-C5-S6-S7 -45°; C5-S6-S7-C8 -84°; S6-S7-C8-S9 66° | 1.27 |
| 5 | C1-C2-C4-C5 -99°; C2-C4-C5-S6 178°; C4-C5-S6-S7 -53°; C5-S6-S7-C8 -89°; S6-S7-C8-S9 62° | 1.73 |

C#CCC(=O)O[C@H](C)Cc1ccc(OC)cc1:

| conformer | shape | relative energy (kcal/mol) |
| --- | --- | --- |
| 1 | C2-C3-C4-O5 -120°; C3-C4-O6-C7 -178°; C4-O6-C7-C8 -158°; O6-C7-C9-C10 -172°; C7-C9-C10-C11 74° | 0.00 |
| 2 | C2-C3-C4-O5 4°; C3-C4-O6-C7 -179°; C4-O6-C7-C8 -157°; O6-C7-C9-C10 -170°; C7-C9-C10-C11 76° | 0.01 |
| 3 | C2-C3-C4-O5 1°; C3-C4-O6-C7 -179°; C4-O6-C7-C8 -157°; O6-C7-C9-C10 -172°; C7-C9-C10-C11 -103° | 0.03 |
| 4 | C2-C3-C4-O5 -122°; C3-C4-O6-C7 -180°; C4-O6-C7-C8 -84°; O6-C7-C9-C10 -65°; C7-C9-C10-C11 -89° | 0.06 |
| 5 | C2-C3-C4-O5 128°; C3-C4-O6-C7 -179°; C4-O6-C7-C8 -156°; O6-C7-C9-C10 -172°; C7-C9-C10-C11 74° | 0.11 |

CSCC(=O)/C=C/COC(C)=O:

| conformer | shape | relative energy (kcal/mol) |
| --- | --- | --- |
| 1 | C1-S2-C3-C4 -65°; S2-C3-C4-O5 104°; C3-C4-C6-C7 -178°; C6-C7-C8-O9 0°; C7-C8-O9-C10 -178° | 0.00 |
| 2 | C1-S2-C3-C4 -65°; S2-C3-C4-O5 103°; C3-C4-C6-C7 -176°; C6-C7-C8-O9 1°; C7-C8-O9-C10 -86° | 0.22 |
| 3 | C1-S2-C3-C4 65°; S2-C3-C4-O5 -105°; C3-C4-C6-C7 178°; C6-C7-C8-O9 130°; C7-C8-O9-C10 176° | 0.80 |
| 4 | C1-S2-C3-C4 64°; S2-C3-C4-O5 -106°; C3-C4-C6-C7 180°; C6-C7-C8-O9 -130°; C7-C8-O9-C10 -176° | 0.84 |
| 5 | C1-S2-C3-C4 67°; S2-C3-C4-O5 -97°; C3-C4-C6-C7 1°; C6-C7-C8-O9 1°; C7-C8-O9-C10 -177° | 0.91 |

O=C=C(Cl)CC1CCC1:

| conformer | shape | relative energy (kcal/mol) |
| --- | --- | --- |
| 1 | C2-C3-C5-C6 -113°; C3-C5-C6-C7 173° | 0.00 |
| 2 | C2-C3-C5-C6 -113°; C3-C5-C6-C7 73° | 0.57 |
| 3 | C2-C3-C5-C6 -113°; C3-C5-C6-C7 -72° | 0.62 |
| 4 | C2-C3-C5-C6 -94°; C3-C5-C6-C7 -47° | 1.26 |
| 5 | C2-C3-C5-C6 -108°; C3-C5-C6-C7 -179° | 2.10 |

18
O=C=C(Cl)CC1CCC1 conformer 1, 0.00 kcal/mol
O 0.4907 -2.0470 -3.4669
C -0.2106 -1.6108 -2.6465
C -0.9974 -1.0924 -1.7275
Cl -2.3270 -2.0726 -1.1963
C -0.7718 0.2503 -1.1001
C -0.4158 0.1540 0.3695
C 0.0106 1.4429 1.1071
C 1.0518 0.5982 1.8740
C 0.9436 -0.4656 0.7584
H 0.0411 0.7452 -1.6379
H -1.6677 0.8618 -1.2365
H -1.2205 -0.3416 0.9151
H -0.7430 1.9783 1.6799
H 0.4963 2.1368 0.4194
H 0.6432 0.2278 2.8126
H 2.0268 1.0408 2.0605
H 0.9666 -1.5154 1.0406
H 1.6829 -0.2908 -0.0254

18
O=C=C(Cl)CC1CCC1 conformer 2, 0.57 kcal/mol
O 0.3716 3.2124 -2.2114
C 0.8274 2.4964 -1.4146
C 1.3422 1.6692 -0.5297
Cl 2.3268 2.3767 0.7125
C 1.0936 0.1920 -0.5199
C 0.2876 -0.2667 0.6871
C -1.2041 0.1315 0.6037
C -1.5177 -1.2767 0.0470
C -0.1424 -1.7491 0.5720
H 0.5653 -0.0736 -1.4398
H 2.0552 -0.3272 -0.5427
H 0.8099 0.0145 1.6006
H -1.4462 0.9915 -0.0203
H -1.6378 0.2827 1.5901
H -2.3983 -1.7806 0.4367
H -1.5664 -1.2863 -1.0405
H -0.2232 -2.2220 1.5487
H 0.4566 -2.3848 -0.0793

18
O=C=C(Cl)CC1CCC1 conformer 3, 0.62 kcal/mol
O 3.1745 3.0854 0.2220
C 2.3706 2.3814 -0.2399
C 1.4492 1.5911 -0.7492
Cl 1.8134 0.8843 -2.2934
C 0.1488 1.2840 -0.0700
C 0.0071 -0.1594 0.3765
C -0.2179 -1.2723 -0.6747
C -1.1978 -1.9405 0.3133
C -1.3313 -0.5766 1.0250
H -0.6710 1.5363 -0.7490
H 0.0565 1.9432 0.7972
H 0.8401 -0.4275 1.0292
H -0.7438 -0.8758 -1.5440
H 0.6463 -1.8377 -1.0133
H -2.0999 -2.3917 -0.0919
H -0.6896 -2.6666 0.9456
H -1.4004 -0.5613 2.1105
H -2.1547 0.0038 0.6060

18
O=C=C(Cl)CC1CCC1 conformer 4, 1.26 kcal/mol
O -2.1196 0.4411 -2.9903
C -1.2890 -0.1578 -2.4370
C -0.3661 -0.8448 -1.7968
Cl 1.1196 -1.1058 -2.6593
C -0.5418 -1.3930 -0.4093
C -0.0264 -0.4991 0.7102
C 1.3715 0.1571 0.6401
C 0.7700 1.3856 1.3569
C -0.6227 0.9134 0.8848
H -1.6058 -1.5818 -0.2444
H -0.0456 -2.3650 -0.3816
H -0.1197 -1.0442 1.6523
H 2.2034 -0.3639 1.1089
H 1.6361 0.4025 -0.3872
H 1.1052 2.3704 1.0411
H 0.8687 1.3036 2.4380
H -1.4695 1.0314 1.5579
H -0.8684 1.3502 -0.0844

CCC(=O)CCOC:

| conformer | shape | relative energy (kcal/mol) |
| --- | --- | --- |
| 1 | C1-C2-C3-O4 1°; C2-C3-C5-C6 110°; C3-C5-C6-O7 -62°; C5-C6-O7-C8 178° | 0.00 |
| 2 | C1-C2-C3-O4 0°; C2-C3-C5-C6 180°; C3-C5-C6-O7 -180°; C5-C6-O7-C8 180° | 0.41 |
| 3 | C1-C2-C3-O4 -90°; C2-C3-C5-C6 -171°; C3-C5-C6-O7 178°; C5-C6-O7-C8 180° | 1.46 |
| 4 | C1-C2-C3-O4 9°; C2-C3-C5-C6 -52°; C3-C5-C6-O7 -48°; C5-C6-O7-C8 -66° | 1.52 |